Reaction enthalpies from bond strengths, computed (gas phase, 298.15 K, bond dissociation enthalpies in kJ/mol, ±2 kJ/mol):

C=CC([SiH3])OC(C)=O + Cl (hydrogen chloride) → CCl (chloromethane) + C=CC([SiH3])OC=O: ΔH 63.4 kJ/mol
  broken: C-C in C=CC([SiH3])OC(C)=O 395.2, Cl-H in Cl (hydrogen chloride) 431.1
  formed: C-Cl in CCl (chloromethane) 349.7, C-H in C=CC([SiH3])OC=O 413.2